**Isomers (computed, isolated molecules, 298.15 K)**

C5H14BO3P (±0.02 eV)

| isomer | relative enthalpy (eV) |
| --- | --- |
| CP(C)[C@H](CO)CB(O)O | 0.009 |
| CP(C)C[C@H](CO)B(O)O | 0.000 |

C13H22F2O3 (±0.012 eV)

| isomer | relative enthalpy (eV) |
| --- | --- |
| CO[C@H]1CC[C@H]2C[C@@](CCO)(C(F)F)OCC[C@H]21 | 0.209 |
| CO[C@H]1CC[C@@H]2C[C@](CCO)(C(F)F)OCC[C@H]21 | 0.094 |
| CO[C@H]1CC[C@H]2C[C@](CCO)(C(F)F)OCC[C@@H]21 | 0.054 |
| CO[C@H]1CC[C@H]2C[C@@](CCO)(C(F)F)OCC[C@@H]21 | 0.000 |

C8H15NO (±0.009 eV)

| isomer | relative enthalpy (eV) |
| --- | --- |
| C1CO[C@H]2CNCC[C@H]2C1 | 0.033 |
| C1CO[C@H]2CNCC[C@@H]2C1 | 0.000 |

C17H24N4 (±0.04 eV)

| isomer | relative enthalpy (eV) |
| --- | --- |
| C[C@H](c1ccc(C(C)(C)C)cc1)c1ncc(N(C)C)nn1 | 0.718 |
| C[C@H]1C[C@H](/C=N/c2ccncn2)[C@@H]2C[C@H]3CNCC[C@H]3[C@@H]21 | 0.000 |